Conformers (calculated, isolated molecules, atoms numbered as in the SMILES, hydrogens last, machine-learned potential, ±0.1 kcal/mol)

C=C[C@@H]1N[C@@H]1[C@H]1CO1

conformer,shape,energy above the lowest (kcal/mol)
1,C1-C2-C3-N4 -150°; N4-C5-C6-C7 4°,0.00
2,C1-C2-C3-N4 -10°; N4-C5-C6-C7 118°,0.08
3,C1-C2-C3-N4 -151°; N4-C5-C6-C7 120°,0.53
4,C1-C2-C3-N4 -142°; N4-C5-C6-C7 -113°,1.06
5,C1-C2-C3-N4 115°; N4-C5-C6-C7 119°,2.65

17
C=C[C@@H]1N[C@@H]1[C@H]1CO1 conformer 1, 0.00 kcal/mol
C -0.298 2.634 0.857
C -0.024 1.504 0.206
C 0.756 0.403 0.797
N 1.540 -0.425 -0.141
C 0.411 -1.027 0.565
C -0.765 -1.432 -0.250
C -0.770 -1.317 -1.705
O -0.581 -2.587 -1.073
H -0.881 3.420 0.400
H 0.056 2.800 1.866
H -0.377 1.356 -0.807
H 1.206 0.626 1.757
H 2.411 -0.709 0.289
H 0.638 -1.705 1.380
H -1.717 -1.415 0.271
H -1.715 -1.204 -2.222
H 0.111 -0.920 -2.189

17
C=C[C@@H]1N[C@@H]1[C@H]1CO1 conformer 2, 0.08 kcal/mol
C 2.384 0.632 0.616
C 1.222 1.232 0.867
C -0.002 0.523 1.304
N 0.012 -0.943 1.257
C -0.889 -0.211 0.357
C -0.570 -0.316 -1.086
C -1.521 -0.923 -2.014
O -1.374 0.499 -1.945
H 3.244 1.201 0.295
H 2.484 -0.438 0.729
H 1.125 2.306 0.754
H -0.520 0.981 2.139
H -0.506 -1.325 2.037
H -1.949 -0.206 0.583
H 0.484 -0.335 -1.332
H -1.162 -1.376 -2.929
H -2.462 -1.301 -1.633

17
C=C[C@@H]1N[C@@H]1[C@H]1CO1 conformer 3, 0.53 kcal/mol
C -1.261 -1.519 -2.240
C -1.049 -1.072 -1.003
C 0.270 -1.115 -0.348
N 0.271 -1.237 1.123
C 0.787 -0.012 0.508
C 0.003 1.219 0.777
C 0.622 2.361 1.445
O 0.398 2.372 0.032
H -0.459 -1.943 -2.830
H -2.240 -1.470 -2.694
H -1.866 -0.662 -0.423
H 1.029 -1.669 -0.888
H 1.035 -1.829 1.427
H 1.859 0.142 0.487
H -1.068 1.087 0.876
H 1.662 2.298 1.740
H 0.007 3.050 2.010

17
C=C[C@@H]1N[C@@H]1[C@H]1CO1 conformer 4, 1.06 kcal/mol
C 0.296 -0.881 -2.477
C -0.221 -0.588 -1.283
C 0.298 -1.178 -0.035
N -0.626 -1.552 1.063
C 0.346 -0.471 1.271
C -0.127 0.920 1.522
C 0.081 2.024 0.587
O -1.206 1.408 0.727
H -0.102 -0.444 -3.381
H 1.129 -1.565 -2.578
H -1.057 0.093 -1.198
H 1.074 -1.918 -0.191
H -1.524 -1.119 0.860
H 1.154 -0.756 1.934
H -0.227 1.167 2.574
H 0.577 1.822 -0.354
H 0.137 3.038 0.959

C=C[C@@H]1N[C@H]1[C@@H]1CO1

conformer,shape,energy above the lowest (kcal/mol)
1,C1-C2-C3-N4 -149°; N4-C5-C6-C7 116°,0.00
2,C1-C2-C3-N4 -148°; N4-C5-C6-C7 -114°,1.40
3,C1-C2-C3-N4 -12°; N4-C5-C6-C7 -121°,1.41
4,C1-C2-C3-N4 98°; N4-C5-C6-C7 -117°,2.10
5,C1-C2-C3-N4 95°; N4-C5-C6-C7 -58°,4.51

17
C=C[C@@H]1N[C@H]1[C@@H]1CO1 conformer 1, 0.00 kcal/mol
C 2.708 -0.740 0.832
C 1.932 0.281 0.469
C 0.699 0.128 -0.321
N 0.355 1.256 -1.217
C -0.484 0.975 -0.047
C -1.855 0.431 -0.254
C -2.235 -0.902 0.212
O -1.953 -0.659 -1.171
H 2.471 -1.756 0.543
H 3.600 -0.585 1.420
H 2.188 1.295 0.751
H 0.489 -0.865 -0.699
H -0.104 0.868 -2.036
H -0.407 1.723 0.732
H -2.639 1.171 -0.373
H -1.494 -1.501 0.726
H -3.272 -1.119 0.432

17
C=C[C@@H]1N[C@H]1[C@@H]1CO1 conformer 2, 1.40 kcal/mol
C -0.603 0.665 3.086
C 0.164 0.113 2.147
C -0.341 -0.333 0.838
N 0.343 -1.505 0.249
C 0.479 -0.193 -0.390
C -0.198 0.044 -1.687
C 0.563 0.269 -2.914
O -0.073 1.356 -2.233
H -1.664 0.810 2.930
H -0.190 0.987 4.030
H 1.224 -0.035 2.316
H -1.415 -0.266 0.700
H -0.329 -2.067 -0.263
H 1.465 0.247 -0.302
H -1.196 -0.381 -1.772
H 1.645 0.273 -2.864
H 0.128 0.014 -3.871

17
C=C[C@@H]1N[C@H]1[C@@H]1CO1 conformer 3, 1.41 kcal/mol
C 1.767 2.336 0.582
C 1.415 1.538 -0.425
C 0.082 0.919 -0.596
N -0.907 0.922 0.484
C -0.242 -0.339 0.124
C -1.126 -1.359 -0.487
C -1.290 -2.679 0.117
O -0.467 -2.500 -1.041
H 2.769 2.730 0.655
H 1.069 2.628 1.355
H 2.140 1.299 -1.195
H -0.360 1.040 -1.578
H -0.489 1.290 1.331
H 0.524 -0.719 0.791
H -1.933 -0.960 -1.092
H -2.202 -3.235 -0.052
H -0.750 -2.911 1.026

17
C=C[C@@H]1N[C@H]1[C@@H]1CO1 conformer 4, 2.10 kcal/mol
C 1.738 -1.138 -1.721
C 0.891 -1.819 -0.950
C 0.051 -1.225 0.116
N -1.362 -0.891 -0.180
C -0.383 0.184 0.060
C -0.604 0.958 1.306
C -0.911 2.384 1.266
O 0.399 1.926 1.618
H 1.891 -0.075 -1.593
H 2.310 -1.634 -2.491
H 0.786 -2.889 -1.091
H 0.161 -1.671 1.097
H -1.509 -0.976 -1.181
H -0.058 0.773 -0.789
H -0.954 0.376 2.152
H -0.976 2.881 0.306
H -1.470 2.835 2.075